## Computed isomers (gas phase, 298.15 K, ±0.011 eV)

### C11H10N6OS

isomer,ΔH relative to the lowest isomer listed (eV)
O/N=C\n1cc(C#C[C@H]2c3c[nH]nc3C[C@@H]2S)nn1,0.000
O/N=C/n1cc(C#C[C@H]2c3c[nH]nc3C[C@@H]2S)nn1,0.010
O/N=C\n1cc(C#C[C@H]2c3c[nH]nc3C[C@H]2S)nn1,0.021
O/N=C/n1cc(C#C[C@H]2c3c[nH]nc3C[C@H]2S)nn1,0.028

### C7H9NO2S

isomer,ΔH relative to the lowest isomer listed (eV)
C=CO[C@H](C#N)/C=C/[S@](C)=O,0.000
C=CO[C@H](C#N)/C=C/[S@@](C)=O,0.004
C=CO[C@H](C#N)/C=C\[S@@](C)=O,0.058
C=CO[C@H](C#N)/C=C\[S@](C)=O,0.117